**Bond strengths, computed (isolated molecules, 298.15 K, ±2 kJ/mol)**

CC(C)(C)c1nnc2nnsc2c1C=O

bond,radicals formed,bond dissociation enthalpy (kJ/mol)
C-C,[CH3] (methyl radical) + C[C](C)c1nnc2nnsc2c1C=O,307.4
C-H,CC(C)(C)c1nnc2nnsc2c1[C]=O + [H] (hydrogen atom),378.7
C-C,CC(C)(C)c1[c]c2snnc2nn1 + [CH]=O (formyl radical),383.3
C-C,C[C](C)C (tert-butyl radical) + O=Cc1[c]nnc2nnsc12,400.1
C-H,[CH2]C(C)(C)c1nnc2nnsc2c1C=O + [H] (hydrogen atom),417.7

CC(C)(C)c1nnc[nH]1

bond,radicals formed,bond dissociation enthalpy (kJ/mol)
C-C,[CH3] (methyl radical) + C[C](C)c1nnc[nH]1,322.5
N-H,CC(C)(C)C1=NN=C[N]1 + [H] (hydrogen atom),419.7
C-H,[CH2]C(C)(C)c1nnc[nH]1 + [H] (hydrogen atom),426.5
C-C,C[C](C)C (tert-butyl radical) + [c]1nnc[nH]1,455.0
C-H,CC(C)(C)c1nn[c][nH]1 + [H] (hydrogen atom),493.6

CC(C)(C)c1nnco1

bond,radicals formed,bond dissociation enthalpy (kJ/mol)
C-C,[CH3] (methyl radical) + C[C](C)c1nnco1,320.3
C-H,[CH2]C(C)(C)c1nnco1 + [H] (hydrogen atom),432.1
C-C,C[C](C)C (tert-butyl radical) + [c]1nnco1,473.2
C-H,CC(C)(C)c1nn[c]o1 + [H] (hydrogen atom),503.4